## Calculated geometry (gas phase, Å, at the energy minimum)

22
C10H8ClN3
N 0.41 -2.16 -2.67
H 2.25 2.95 -0.10
H -1.77 0.75 -1.49
C -0.51 0.99 0.23
C 0.29 1.75 2.37
C 0.43 -3.22 -1.87
H -1.42 0.49 2.11
Cl 0.12 1.79 4.09
H -0.19 -4.08 0.02
C -0.63 1.02 1.62
C 1.44 2.41 0.38
N -0.24 -1.07 -2.25
N -0.84 -2.13 -0.20
C 1.33 2.45 1.77
H 0.64 1.65 -1.46
C 0.54 1.68 -0.39
H 2.02 3.01 2.37
H 0.97 -4.09 -2.23
C -1.47 0.18 -0.60
C -0.20 -3.21 -0.62
H -2.35 -0.06 -0.02
C -0.82 -1.09 -1.05

Structure: Clc1cccc(Cc2nccnn2)c1

43
C18H21ClN2O
H 1.33 -1.67 2.45
H -0.76 -2.60 3.12
C 0.16 -1.57 -1.24
C -0.22 3.01 1.82
H 2.18 -1.71 -3.62
H 2.45 -0.03 -4.03
C -0.33 -1.55 -2.67
H -0.49 2.84 2.85
C -0.50 2.05 0.86
C -1.27 -2.51 2.16
H -1.65 -2.44 -0.51
H -2.83 -1.29 1.30
H 0.64 4.95 2.12
O -0.93 0.45 2.48
C -0.66 -2.09 -0.24
H 3.35 -0.69 -1.74
C 1.83 -1.15 0.43
C -0.28 -2.12 1.10
C 1.42 -1.08 -0.90
C 2.31 -0.40 -1.92
C 0.41 4.17 1.40
H 2.25 0.68 -1.74
H -1.80 -0.41 4.03
N -0.17 2.18 -0.43
C 0.42 3.30 -0.79
H -0.87 0.13 0.52
H -3.24 -1.97 2.86
H -1.41 -1.36 -2.67
C 0.74 4.35 0.07
C 0.40 -0.51 -3.51
N -1.18 0.87 1.15
Cl 0.83 3.45 -2.47
H 0.12 0.49 -3.19
H 1.24 5.23 -0.30
C 1.00 -1.66 1.42
H -2.93 0.47 2.97
H 0.11 -0.61 -4.56
C -2.43 -1.51 2.29
C 1.90 -0.69 -3.35
H -0.19 -2.54 -3.11
H -1.68 -3.49 1.93
H 2.81 -0.78 0.70
C -2.08 -0.21 2.99

Structure: Clc1cccc(NOCCCc2ccc3c(c2)CCCC3)n1

32
C17H11ClN2S
C 0.53 -0.88 1.55
C -0.71 2.55 2.60
H 1.17 1.50 2.74
C 0.09 -2.70 -2.35
C 0.89 -0.83 -0.98
C 0.74 -1.44 -2.25
S -1.72 4.61 3.17
C -0.21 -2.72 0.05
H -0.02 -3.16 -3.32
C -0.34 0.34 1.76
C 0.40 -1.50 0.18
C -0.37 -3.33 -1.22
C -1.70 0.31 1.31
C -2.56 1.36 1.49
C 0.15 1.45 2.40
H 1.65 0.91 0.07
H -2.05 -0.58 0.80
C 1.54 0.43 -0.89
C -2.07 2.51 2.15
H 1.57 -0.61 1.76
H 2.24 0.95 -4.17
N -2.76 3.63 2.42
C 2.01 1.06 -2.01
H -3.58 1.32 1.15
H -0.85 -4.29 -1.30
H 0.25 -1.63 2.29
C 1.24 -0.75 -3.39
Cl 1.07 -1.46 -4.96
N -0.39 3.71 3.21
H -0.58 -3.23 0.93
C 1.87 0.46 -3.28
H 2.51 2.01 -1.94

Structure: Clc1cccc2c(Cc3ccc4nsnc4c3)cccc12

17
C9H6ClN
C 0.74 0.39 0.19
H -1.99 1.20 2.74
C 1.77 0.12 -0.73
C -0.74 -1.03 -1.12
C -0.55 -0.19 0.00
Cl -2.29 -1.75 -1.39
H 2.33 -0.91 -2.51
H 0.32 2.11 2.93
H 0.10 -1.94 -2.85
C 0.06 1.46 2.10
C -1.25 0.94 1.99
N 1.03 1.21 1.24
H 2.74 0.57 -0.56
C 0.27 -1.29 -2.01
H -2.54 -0.30 0.83
C 1.54 -0.70 -1.80
C -1.55 0.12 0.95

Structure: Clc1cccc2ncccc12

27
C12H13ClS
C -0.26 1.78 0.49
C -1.20 3.33 2.14
H -1.06 -0.24 0.21
C -0.18 0.37 0.03
H 3.28 -4.03 -1.49
H -1.08 -1.74 -1.46
C 2.22 -2.23 -1.05
H -1.40 1.19 2.21
H -1.62 3.49 3.13
C 2.32 -3.55 -1.48
C 1.00 -1.55 -1.01
C -0.64 1.93 1.96
H 1.25 -5.25 -2.22
C -0.13 -2.25 -1.44
H 1.78 0.46 -0.67
C -2.26 3.49 1.05
H 0.23 1.74 2.60
C -0.05 -3.57 -1.87
C 0.90 -0.16 -0.55
Cl 3.68 -1.44 -0.52
S -1.59 2.67 -0.43
H -2.47 4.53 0.82
H 0.68 2.29 0.29
C 1.17 -4.22 -1.89
H -3.19 3.00 1.34
H -0.95 -4.08 -2.19
H -0.41 4.07 1.98

Structure: Clc1ccccc1/C=C/[C@@H]1CCCS1

29
C12H15ClS
C 0.17 -0.81 1.04
Cl -0.34 2.87 -1.64
H -2.10 0.85 -0.99
H 1.63 -1.88 -3.80
C 1.25 -0.96 -3.38
C 1.26 1.44 -3.24
C -1.34 0.09 -0.80
C -0.80 0.29 0.62
C 1.76 0.27 -3.79
H -0.30 1.26 0.68
C -0.35 -0.58 3.52
H -0.87 -1.54 3.54
H 1.27 0.36 2.47
H -2.13 0.54 4.06
H -0.35 -1.77 0.99
C 0.25 -1.00 -2.42
H -0.15 -1.95 -2.10
C -0.27 0.16 -1.85
H 1.64 2.40 -3.55
H 1.00 -0.84 0.33
H -0.87 1.51 3.32
C -1.36 0.54 3.30
H 0.11 -0.44 4.50
C 0.73 -0.59 2.45
C 0.26 1.38 -2.28
H 1.45 -1.38 2.67
H 2.54 0.31 -4.54
S -2.24 0.36 1.73
H -1.83 -0.89 -0.85

Structure: Clc1ccccc1C[C@@H]1CCCCS1